## Reaction thermochemistry (calculated, isolated molecules, 298.15 K, machine-learned potential, ±3 kJ/mol)

reaction	reaction enthalpy (kJ/mol)	ΔG (kJ/mol)	log10 K
CNC(=O)c1nc(C#N)cc(CN)n1 + water, O = N#Cc1cc(CN)nc(C(=O)O)n1 + methylamine, CN	45	43	-7.6
N#Cc1cc(C(N)Cl)nc(C(=O)O)n1 + hydrogen chloride, Cl = N#Cc1cc(CN)nc(C(=O)O)n1 + chlorine, ClCl	128	124	-21.7